Electron affinities of radicals, computed (isolated molecules, 298.15 K, from a machine-learned potential, ±2 kJ/mol)

{"radical": "[NH]CC1OCOO1", "anion": "[NH-]CC1OCOO1", "electron_affinity_kj_per_mol": 110.6}
{"radical": "[NH]c1ccc(C2OCOO2)cc1", "anion": "[NH-]c1ccc(C2OCOO2)cc1", "electron_affinity_kj_per_mol": 200.9}
{"radical": "[O]C(=O)C1OCOO1", "anion": "O=C([O-])C1OCOO1", "electron_affinity_kj_per_mol": 381.8}
{"radical": "[O]C(=O)CC1OCOO1", "anion": "O=C([O-])CC1OCOO1", "electron_affinity_kj_per_mol": 360.6}
{"radical": "O=C(O)[CH]C1OCOO1", "anion": "O=C(O)[CH-]C1OCOO1", "electron_affinity_kj_per_mol": 246.0}